Bond lengths and angles, computed (isolated molecules, atoms numbered as in the SMILES, hydrogens last)

C=C[C@H](S/C=C/C(=O)OC)C1CCC1

| bond | length (Å) |
| --- | --- |
| C1=C2 | 1.333 |
| C2-C3 | 1.491 |
| C3-S4 | 1.830 |
| S4-C5 | 1.730 |
| C5=C6 | 1.340 |
| C6-C7 | 1.470 |
| C7=O8 | 1.208 |
| C7-O9 | 1.346 |
| O9-C10 | 1.430 |
| C3-C11 | 1.516 |
| C11-C12 | 1.546 |
| C12-C13 | 1.545 |
| C13-C14 | 1.545 |
| C14-C11 | 1.545 |
| C1-H15 | 1.080 |
| C1-H16 | 1.082 |
| C2-H17 | 1.085 |
| C3-H18 | 1.093 |
| C5-H19 | 1.084 |
| C6-H20 | 1.080 |
| C10-H21 | 1.084 |
| C10-H22 | 1.087 |
| C10-H23 | 1.087 |
| C11-H24 | 1.093 |
| C12-H25 | 1.087 |
| C12-H26 | 1.091 |
| C13-H27 | 1.089 |
| C13-H28 | 1.087 |
| C14-H29 | 1.091 |
| C14-H30 | 1.087 |

| angle | value (degrees) |
| --- | --- |
| C1-C2-C3 | 123.8 |
| C2-C3-S4 | 110.8 |
| C2-C3-C11 | 112.4 |
| S4-C3-C11 | 106.8 |
| C3-S4-C5 | 100.2 |
| S4-C5-C6 | 124.4 |
| C5-C6-C7 | 118.9 |
| C6-C7-O8 | 126.0 |
| C6-C7-O9 | 110.8 |
| O8-C7-O9 | 123.2 |
| C7-O9-C10 | 114.3 |
| C3-C11-C12 | 117.3 |
| C3-C11-C14 | 118.8 |
| C12-C11-C14 | 88.4 |

C=C[C@H](S/C=C\C(=O)OC)C1CCC1

| bond | length (Å) |
| --- | --- |
| C1=C2 | 1.333 |
| C2-C3 | 1.490 |
| C3-S4 | 1.833 |
| S4-C5 | 1.730 |
| C5=C6 | 1.345 |
| C6-C7 | 1.461 |
| C7=O8 | 1.211 |
| C7-O9 | 1.346 |
| O9-C10 | 1.430 |
| C3-C11 | 1.525 |
| C11-C12 | 1.549 |
| C12-C13 | 1.545 |
| C13-C14 | 1.546 |
| C14-C11 | 1.550 |
| C1-H15 | 1.083 |
| C1-H16 | 1.080 |
| C2-H17 | 1.085 |
| C3-H18 | 1.093 |
| C5-H19 | 1.083 |
| C6-H20 | 1.079 |
| C10-H21 | 1.087 |
| C10-H22 | 1.084 |
| C10-H23 | 1.087 |
| C11-H24 | 1.091 |
| C12-H25 | 1.089 |
| C12-H26 | 1.089 |
| C13-H27 | 1.087 |
| C13-H28 | 1.089 |
| C14-H29 | 1.088 |
| C14-H30 | 1.088 |

| angle | value (degrees) |
| --- | --- |
| C1-C2-C3 | 124.0 |
| C2-C3-S4 | 110.9 |
| C2-C3-C11 | 112.1 |
| S4-C3-C11 | 106.0 |
| C3-S4-C5 | 99.3 |
| S4-C5-C6 | 126.3 |
| C5-C6-C7 | 121.7 |
| C6-C7-O8 | 124.9 |
| C6-C7-O9 | 111.8 |
| O8-C7-O9 | 123.3 |
| C7-O9-C10 | 114.2 |
| C3-C11-C12 | 112.7 |
| C3-C11-C14 | 113.4 |
| C12-C11-C14 | 88.4 |

O[C@H](/C=C/c1ccc(F)cc1)Cc1ccccc1

| bond | length (Å) |
| --- | --- |
| O1-C2 | 1.414 |
| C2-C3 | 1.494 |
| C3=C4 | 1.335 |
| C4-C5 | 1.468 |
| C5:C6 | 1.399 |
| C6:C7 | 1.387 |
| C7:C8 | 1.384 |
| C8-F9 | 1.344 |
| C8:C10 | 1.381 |
| C10:C11 | 1.390 |
| C2-C12 | 1.536 |
| C12-C13 | 1.503 |
| C13:C14 | 1.397 |
| C14:C15 | 1.389 |
| C15:C16 | 1.392 |
| C16:C17 | 1.389 |
| C17:C18 | 1.392 |
| C11:C5 | 1.397 |
| C18:C13 | 1.395 |
| O1-H19 | 0.961 |
| C2-H20 | 1.099 |
| C3-H21 | 1.085 |
| C4-H22 | 1.083 |
| C6-H23 | 1.081 |
| C7-H24 | 1.080 |
| C10-H25 | 1.080 |
| C11-H26 | 1.082 |
| C12-H27 | 1.091 |
| C12-H28 | 1.092 |
| C14-H29 | 1.083 |
| C15-H30 | 1.081 |
| C16-H31 | 1.081 |
| C17-H32 | 1.081 |
| C18-H33 | 1.082 |

| angle | value (degrees) |
| --- | --- |
| O1-C2-C3 | 109.1 |
| O1-C2-C12 | 111.1 |
| C3-C2-C12 | 110.8 |
| C2-C3-C4 | 124.2 |
| C3-C4-C5 | 125.5 |
| C4-C5-C6 | 122.8 |
| C4-C5-C11 | 119.0 |
| C6-C5-C11 | 118.2 |
| C5-C6-C7 | 121.2 |
| C6-C7-C8 | 118.7 |
| C7-C8-F9 | 118.8 |
| C7-C8-C10 | 122.1 |
| F9-C8-C10 | 119.0 |
| C8-C10-C11 | 118.4 |

O[C@H](/C=C\c1ccc(F)cc1)Cc1ccccc1

| bond | length (Å) |
| --- | --- |
| O1-C2 | 1.426 |
| C2-C3 | 1.498 |
| C3=C4 | 1.337 |
| C4-C5 | 1.479 |
| C5:C6 | 1.396 |
| C6:C7 | 1.390 |
| C7:C8 | 1.383 |
| C8-F9 | 1.344 |
| C8:C10 | 1.382 |
| C10:C11 | 1.389 |
| C2-C12 | 1.528 |
| C12-C13 | 1.504 |
| C13:C14 | 1.393 |
| C14:C15 | 1.392 |
| C15:C16 | 1.390 |
| C16:C17 | 1.392 |
| C17:C18 | 1.389 |
| C11:C5 | 1.396 |
| C18:C13 | 1.396 |
| O1-H19 | 0.960 |
| C2-H20 | 1.092 |
| C3-H21 | 1.086 |
| C4-H22 | 1.084 |
| C6-H23 | 1.082 |
| C7-H24 | 1.080 |
| C10-H25 | 1.080 |
| C11-H26 | 1.082 |
| C12-H27 | 1.091 |
| C12-H28 | 1.091 |
| C14-H29 | 1.082 |
| C15-H30 | 1.081 |
| C16-H31 | 1.081 |
| C17-H32 | 1.081 |
| C18-H33 | 1.083 |

| angle | value (degrees) |
| --- | --- |
| O1-C2-C3 | 110.9 |
| O1-C2-C12 | 106.1 |
| C3-C2-C12 | 111.2 |
| C2-C3-C4 | 126.4 |
| C3-C4-C5 | 125.7 |
| C4-C5-C6 | 121.7 |
| C4-C5-C11 | 119.7 |
| C6-C5-C11 | 118.6 |
| C5-C6-C7 | 121.1 |
| C6-C7-C8 | 118.4 |
| C7-C8-F9 | 118.8 |
| C7-C8-C10 | 122.2 |
| F9-C8-C10 | 118.9 |
| C8-C10-C11 | 118.5 |